**Geometry (calculated, isolated molecules, Å, at the energy minimum)**

O[C@@H]1CCC[C@@H]1Cl, C5H9ClO

16
C5H9ClO
C -0.578 0.573 0.783
H -0.834 -1.914 -0.315
H 1.234 -0.024 1.829
C 0.917 0.231 0.821
H 1.455 -1.836 0.290
C 1.105 -0.923 -0.187
H -0.575 2.472 0.488
Cl -0.418 1.415 -1.793
H -0.222 -1.419 -1.890
C -1.008 0.173 -0.627
H 1.480 1.111 0.514
H -2.084 0.132 -0.762
O -0.909 1.880 1.170
H 1.839 -0.651 -0.942
C -0.276 -1.137 -0.842
H -1.125 -0.081 1.465

Rotational constants (GHz): 2.565, 2.310, 1.560

O[C@@H]1CCC[C@H]1Cl, C5H9ClO

16
C5H9ClO
H 2.015 0.263 -0.924
H 0.980 0.829 1.170
H -1.679 0.495 -0.234
O 0.196 2.325 -0.021
H -0.029 -1.514 1.356
H 1.208 -1.964 -0.622
H -0.128 -1.543 -1.671
C 0.347 0.959 0.284
C 0.930 0.203 -0.904
Cl -1.693 0.684 2.093
C -0.555 -1.237 0.442
H -0.189 2.756 0.746
C 0.403 -1.248 -0.768
C -0.957 0.221 0.534
H 0.558 0.675 -1.813
H -1.406 -1.904 0.331

Rotational constants (GHz): 3.122, 1.834, 1.224

NC(=O)[C@@H]1CC[C@H](c2ccncc2)C1, C11H14N2O

28
C11H14N2O
C 0.477 -0.706 2.173
N 0.862 -3.736 1.118
H 0.182 3.484 -0.450
C 0.379 0.863 0.363
O -0.337 -2.493 -0.328
H 2.389 0.152 -0.114
H 1.601 -3.799 1.790
H -1.278 -0.386 0.966
C -0.402 2.803 -1.055
C -1.182 0.627 -1.609
C -0.404 1.439 -0.782
H 1.117 -0.659 -1.021
C 1.291 -1.348 1.028
H 0.938 1.676 0.832
H -0.012 -1.444 2.809
C -1.157 3.290 -2.116
C 0.537 -2.561 0.519
C -0.496 0.208 1.441
H 0.358 -4.563 0.857
C -1.901 1.210 -2.642
C 1.379 -0.249 -0.048
H -0.971 0.942 2.090
H -1.220 -0.443 -1.453
H -2.509 0.595 -3.293
H 1.148 -0.115 2.799
N -1.904 2.522 -2.910
H 2.277 -1.661 1.375
H -1.162 4.350 -2.339

Rotational constants (GHz): 1.664, 0.393, 0.346

c1ccc(O[C@@H]2CC[C@H]2C2CCC2)cc1, C14H18O

33
C14H18O
C -0.629 -0.882 -1.919
O 0.778 0.618 -0.411
H 0.149 -1.280 0.098
H 4.254 -2.036 -1.720
H -0.772 0.376 2.936
C -0.159 -0.431 -0.522
H -0.205 -1.789 -2.342
C -3.015 0.745 2.915
H -2.298 -1.932 -0.954
C -3.544 0.304 1.532
H 5.006 2.040 -0.658
H -4.358 -0.417 1.496
H -1.324 1.714 1.913
C -2.116 -0.187 1.194
C -1.593 -0.000 -0.201
C -1.591 0.737 2.318
H -3.804 1.167 0.917
H -3.389 1.678 3.329
H -0.517 -0.061 -2.626
C 4.796 -0.024 -1.221
H -3.138 -0.045 3.654
H 2.591 2.350 -0.189
H -1.707 1.041 -0.516
C 4.322 1.214 -0.790
C 2.080 0.339 -0.692
C -2.061 -0.940 -1.340
H 1.863 -1.728 -1.264
C 2.975 1.398 -0.526
C 3.902 -1.071 -1.383
H 5.847 -0.165 -1.428
C 2.542 -0.901 -1.123
H -2.006 -1.233 1.494
H -2.876 -0.599 -1.972

Rotational constants (GHz): 1.340, 0.289, 0.253

C=C[C@@H](O/C=C/C(N)=O)C(F)F, C7H9F2NO2

21
C7H9F2NO2
H 2.087 1.314 0.070
C 1.717 1.180 2.270
F -2.144 1.475 -2.324
C -1.902 0.146 -2.320
C -0.227 -2.460 -0.669
C 1.387 1.017 0.839
H -0.232 -3.537 -0.601
H -2.307 -2.308 -0.926
C -1.362 -1.788 -0.844
H 0.723 -1.953 -0.581
C -1.440 -0.293 -0.943
F -3.070 -0.479 -2.614
N 2.942 1.729 2.509
H -1.172 -0.079 -3.096
H 3.489 2.125 1.770
H -0.498 0.198 1.292
H 3.180 1.939 3.460
O -0.182 0.334 -0.764
H -2.163 0.102 -0.222
C 0.200 0.499 0.520
O 0.976 0.840 3.176

Rotational constants (GHz): 1.851, 0.388, 0.347

C=C[C@@H](O/C=C\C(N)=O)C(F)F, C7H9F2NO2

21
C7H9F2NO2
H -1.609 0.726 1.275
H -2.528 2.111 -0.452
H 2.595 1.627 1.412
F 1.231 -2.903 1.888
H 1.853 -0.389 2.558
O -0.410 -0.404 0.024
O -2.031 2.124 -2.939
C 1.772 1.046 1.023
H 1.298 1.391 0.116
H -0.298 0.479 -3.575
C 0.681 -2.311 0.800
H -0.507 -1.032 1.983
C 1.366 -0.053 1.652
C 0.230 -0.911 1.182
C -1.301 0.602 0.244
H -0.142 -2.925 0.439
H -0.072 -0.157 -1.968
C -1.792 1.373 -0.729
N -0.501 0.499 -2.593
F 1.626 -2.257 -0.164
C -1.461 1.362 -2.175

Rotational constants (GHz): 1.811, 0.465, 0.435